Conformers of F[C@]12CCCC[C@@H]1C[C@H]2SC[C@H]1CCS[C@@H]2SCSC[C@@H]12, calculated (isolated molecules, atoms numbered as in the SMILES, hydrogens last, ±0.1 kcal/mol):

conformer	shape	ΔE (kcal/mol)
1	C8-C9-S10-C11 -66°; C9-S10-C11-C12 -56°; S10-C11-C12-C13 177°	0.00
2	C8-C9-S10-C11 179°; C9-S10-C11-C12 177°; S10-C11-C12-C13 129°	0.46
3	C8-C9-S10-C11 -77°; C9-S10-C11-C12 -178°; S10-C11-C12-C13 68°	0.73
4	C8-C9-S10-C11 -75°; C9-S10-C11-C12 -73°; S10-C11-C12-C13 137°	0.88
5	C8-C9-S10-C11 -72°; C9-S10-C11-C12 -174°; S10-C11-C12-C13 141°	1.15